## Geometry and vibrations (calculated, isolated molecules, Å, at the energy minimum)

### FC(F)[C@H]1C[C@H](OCc2ccoc2)C[C@H]2CNC[C@@H]2C1, C15H21F2NO2

Frequencies (harmonic, cm-1): 11, 34, 42, 58, 78, 84, 88, 134, 151, 184, 204, 240, 246, 291, 316, 325, 337, 353, 387, 452, 482, 501, 520, 548, 576, 615, 620, 622, 692, 721, 747, 752, 796, 807, 822, 857, 876, 877, 889, 905, 927, 945, 964, 979, 982, 1008, 1035, 1038, 1048, 1048, 1070, 1087, 1089, 1092, 1103, 1118, 1148, 1152, 1154, 1172, 1189, 1204, 1206, 1216, 1241, 1257, 1261, 1262, 1287, 1294, 1310, 1313, 1314, 1326, 1344, 1361, 1372, 1381, 1390, 1391, 1399, 1402, 1408, 1417, 1428, 1432, 1434, 1444, 1479, 1489, 1500, 1503, 1514, 1530, 1545, 1642, 2932, 2979, 3005, 3008, 3020, 3023, 3033, 3046, 3055, 3060, 3063, 3071, 3079, 3086, 3089, 3092, 3103, 3258, 3273, 3290, 3545
Zero-point energy: 921.1 kJ/mol
Entropy at 298.15 K (vibrations below 60 cm^-1 counted as 60): 574.0 J/(mol K)
Rotational constants (GHz): 0.484, 0.211, 0.158

41
FC(F)[C@H]1C[C@H](OCc2ccoc2)C[C@H]2CNC[C@@H]2C1
H 3.7474 1.5907 -2.1119
H 4.4252 0.2103 -1.2385
C -4.6528 -1.9816 1.2755
C -3.9182 -0.8848 0.9784
O -4.1943 -2.5793 2.4088
C 1.2722 0.8029 -2.1040
H -1.4328 -1.1512 -1.1724
N 3.8133 1.8558 -0.0194
H 4.7846 2.0429 0.1869
H -2.6472 -2.1802 3.7261
C -0.4222 -0.7971 -0.9684
H -1.1785 0.0241 2.9352
H -0.5881 1.3215 -1.1430
C -3.1356 -1.8387 2.8310
C 1.0822 -0.3791 1.0965
H 2.3690 -0.7174 -1.0812
C -1.8680 0.2694 2.1198
C 3.1464 1.1333 1.0576
C -2.9192 -0.7849 2.0058
C 2.2654 0.3691 -1.0338
H -4.0447 -0.2312 0.1330
C 1.8319 0.7421 0.3977
H -0.7100 -1.5444 1.0025
O -1.1743 0.4590 0.9002
H -5.4952 -2.4544 0.8064
H 0.2633 -1.5775 -1.3031
C 3.6649 0.9996 -1.1994
H 1.2027 1.6348 0.3638
H 3.0123 1.7691 1.9319
C -1.0101 0.5197 -3.0131
F -0.7210 -0.5632 -3.7926
C -0.3188 -0.6290 0.5469
F -2.3423 0.4482 -2.7365
H 1.3800 1.8785 -2.2704
C -0.1916 0.5040 -1.7472
H -2.3177 1.2358 2.3438
H 1.5289 0.3072 -3.0437
H 0.9872 -0.1578 2.1639
H 1.6638 -1.3032 1.0186
H -0.8469 1.4118 -3.6185
H 3.6885 0.2252 1.3667

### FC(F)[C@H]1C[C@H](OCc2ccoc2)C[C@@H]2CNC[C@@H]2C1, C15H21F2NO2

Frequencies (harmonic, cm-1): 16, 30, 34, 46, 71, 78, 106, 118, 182, 205, 215, 226, 277, 293, 313, 338, 347, 391, 402, 434, 482, 506, 520, 564, 599, 615, 621, 628, 639, 712, 735, 748, 783, 809, 842, 847, 873, 873, 888, 902, 928, 970, 975, 980, 990, 1013, 1024, 1032, 1047, 1051, 1057, 1071, 1091, 1097, 1099, 1117, 1145, 1153, 1161, 1172, 1191, 1204, 1205, 1219, 1237, 1246, 1260, 1261, 1275, 1291, 1300, 1305, 1315, 1326, 1354, 1360, 1368, 1378, 1385, 1391, 1398, 1406, 1406, 1414, 1424, 1426, 1430, 1442, 1491, 1493, 1504, 1511, 1519, 1526, 1545, 1641, 2934, 2940, 3006, 3012, 3031, 3035, 3041, 3048, 3057, 3071, 3082, 3084, 3088, 3092, 3093, 3095, 3099, 3261, 3274, 3291, 3539
Zero-point energy: 921.7 kJ/mol
Entropy at 298.15 K (vibrations below 60 cm^-1 counted as 60): 571.6 J/(mol K)
Rotational constants (GHz): 0.477, 0.190, 0.148

41
FC(F)[C@H]1C[C@H](OCc2ccoc2)C[C@@H]2CNC[C@@H]2C1
H -0.7601 -3.7720 -0.7957
C -0.0767 -0.5850 -0.5201
C -3.3563 0.6174 1.1016
H -2.1699 -0.4838 -0.9277
C -1.4363 0.0824 -0.3460
H 2.3091 -3.6336 -1.2249
H -0.4850 -2.2909 -4.2321
C 0.4953 3.0611 2.2649
H -0.0912 3.9515 2.4853
C 2.2196 2.1219 1.0835
H -0.4165 0.4800 2.6338
C 0.9704 1.5331 0.4257
O 1.5041 -2.8602 -4.3004
O -0.1479 -1.9687 -0.1815
F -3.4677 1.9042 0.6595
C 0.4708 -2.9178 -2.3155
H 1.9847 -0.3034 -0.0641
H 3.0428 2.2538 0.3827
C 1.0221 0.0155 0.3421
N 1.7440 3.4023 1.5913
H 3.3872 -3.5021 -3.7374
H -1.9195 -0.8328 1.5211
F -3.8733 0.5965 2.3605
H -1.7222 1.6236 2.6930
C -0.5679 -2.8012 -1.2499
H 0.6688 2.5207 3.2085
C -0.2044 2.1212 1.2727
H -1.5075 -2.4455 -1.6859
C -1.9133 0.1766 1.1027
H -3.9965 -0.0017 0.4727
C 2.4018 -3.2842 -3.3702
C -1.0609 1.0943 2.0045
H 0.2106 -0.4910 -1.5732
C 0.3397 -2.6379 -3.6361
H 0.9526 -0.4232 1.3390
H -0.8448 2.7188 0.6247
H 2.5548 1.4482 1.8881
C 1.8331 -3.3398 -2.1436
H 0.9017 1.9420 -0.5852
H -1.4022 1.0784 -0.7903
H 2.4072 3.8316 2.2220

### FC(F)[C@H]1C[C@@H](OCc2ccoc2)C[C@H]2CNC[C@H]2C1, C15H21F2NO2

Frequencies (harmonic, cm-1): 15, 28, 34, 41, 69, 95, 120, 127, 161, 170, 224, 229, 253, 294, 310, 318, 343, 381, 401, 436, 450, 509, 521, 533, 591, 594, 614, 616, 626, 713, 733, 748, 797, 809, 853, 874, 883, 888, 897, 906, 918, 966, 978, 981, 1002, 1016, 1020, 1039, 1048, 1064, 1068, 1082, 1092, 1095, 1098, 1122, 1144, 1151, 1157, 1180, 1186, 1194, 1204, 1225, 1248, 1256, 1258, 1267, 1287, 1291, 1301, 1308, 1315, 1320, 1354, 1357, 1360, 1376, 1386, 1392, 1398, 1406, 1410, 1414, 1426, 1428, 1433, 1442, 1485, 1492, 1502, 1511, 1511, 1526, 1545, 1641, 2939, 2940, 2986, 3009, 3020, 3025, 3031, 3033, 3041, 3052, 3069, 3080, 3086, 3090, 3091, 3095, 3096, 3259, 3274, 3290, 3538
Zero-point energy: 920.7 kJ/mol
Entropy at 298.15 K (vibrations below 60 cm^-1 counted as 60): 572.7 J/(mol K)
Rotational constants (GHz): 0.399, 0.207, 0.159

41
FC(F)[C@H]1C[C@@H](OCc2ccoc2)C[C@H]2CNC[C@H]2C1
C 0.5076 -2.4060 0.2683
H -1.7426 -1.0950 1.2856
H 0.3322 -2.4215 1.3462
H 0.0502 4.0231 -1.6786
F -2.0618 -3.6061 0.5253
H -2.3868 -0.5135 -0.2426
H 1.8795 -1.6034 -1.1443
H 1.9457 0.5150 -0.4303
C -1.7179 3.1091 -0.6707
C -2.9165 3.3048 -2.5417
C 3.0154 -2.2453 0.5484
H 2.7576 -2.6859 1.5240
H 0.4246 -0.2428 2.1031
C -0.6665 0.5229 0.4188
H -0.2581 3.0613 0.8794
O -1.5497 1.4387 1.0645
C 1.7612 -1.6080 -0.0591
H 4.7292 -1.3430 1.2546
N 3.9312 -1.1177 0.6763
H 0.6877 -3.4412 -0.0283
H 0.8782 1.3719 1.6148
H -3.8596 2.4165 -0.7940
H -0.4250 0.9045 -0.5822
H -2.6602 -2.6945 -1.1346
C -0.7468 -1.8964 -0.4450
H 3.4353 -3.0289 -0.0800
H 3.5932 0.8946 1.2273
C 0.6184 0.3826 1.2279
C -1.3101 2.7942 0.7310
O -1.6783 3.8065 -2.7976
C -0.9655 3.6720 -1.6482
C -1.4619 -0.7621 0.2835
C -3.0027 2.8651 -1.2648
C -1.7343 -3.0195 -0.6599
H 2.8567 -0.2908 2.3234
C 1.8151 -0.1321 0.4397
F -1.1919 -3.9951 -1.4399
H -0.4726 -1.5615 -1.4514
C 3.1026 -0.0767 1.2716
H -1.9016 3.3711 1.4403
H -3.6110 3.3333 -3.3605

### C[S@](=O)NC(=S)NCF, C3H7FN2OS2

Frequencies (harmonic, cm-1): 48, 57, 79, 111, 170, 215, 248, 274, 305, 369, 473, 497, 523, 594, 640, 666, 705, 778, 808, 954, 975, 1037, 1075, 1144, 1194, 1224, 1313, 1323, 1335, 1427, 1457, 1467, 1478, 1520, 1598, 3048, 3100, 3157, 3168, 3172, 3522, 3567
Zero-point energy: 303.9 kJ/mol
Entropy at 298.15 K (vibrations below 60 cm^-1 counted as 60): 429.6 J/(mol K)
Rotational constants (GHz): 1.744, 0.744, 0.562

16
C[S@](=O)NC(=S)NCF
H 3.3276 -1.0648 0.1672
O -0.0074 1.2296 1.7077
C -2.4339 1.5930 0.7774
F 2.1781 -2.6814 0.3965
N -0.6849 0.3379 -0.5915
N 1.3539 -0.5950 -0.1311
H -2.8035 1.8828 1.7576
C 2.4364 -1.5001 -0.2759
H -3.2220 1.0927 0.2175
C 0.3189 -0.5288 -1.0028
H 2.5737 -1.7363 -1.3259
H -1.4639 0.3392 -1.2361
S -1.0871 0.4560 1.0792
S 0.2119 -1.3065 -2.4514
H 1.3412 0.0271 0.6668
H -2.0388 2.4547 0.2448

### C=CC/C(=C/C)C1CC1, C9H14

Frequencies (harmonic, cm-1): 47, 68, 75, 134, 171, 205, 252, 288, 321, 380, 436, 543, 567, 697, 729, 799, 826, 855, 890, 927, 933, 944, 958, 1005, 1022, 1055, 1064, 1082, 1094, 1112, 1130, 1139, 1204, 1212, 1238, 1251, 1310, 1323, 1354, 1410, 1436, 1454, 1472, 1479, 1496, 1500, 1515, 1688, 1718, 3029, 3033, 3078, 3086, 3128, 3138, 3142, 3143, 3148, 3148, 3151, 3228, 3233, 3242
Zero-point energy: 536.7 kJ/mol
Entropy at 298.15 K (vibrations below 60 cm^-1 counted as 60): 418.2 J/(mol K)
Rotational constants (GHz): 2.189, 1.194, 0.853

23
C=CC/C(=C/C)C1CC1
H -2.4259 -1.6362 -2.1013
C -1.5464 -1.0005 -2.2190
H 1.2488 -2.8309 -0.4634
C -0.5312 0.1800 -0.2150
C 0.5979 2.2563 0.5743
C -1.4866 0.0357 -1.1419
H -0.5580 0.9558 1.7844
C 0.6547 -0.7181 -0.0942
H 1.5168 1.9519 2.4429
H 1.5432 -0.3705 -0.6071
H -0.6630 -1.6319 -2.2265
H -2.3036 0.7510 -1.1279
C 0.5079 -2.2096 0.0170
H 0.1900 -1.2820 2.0008
C -0.5716 1.3337 0.7596
H -1.6320 -0.5219 -3.1956
H 1.9453 -1.4756 1.5561
H 2.3798 3.1215 1.3005
H -0.4950 -2.6088 0.0158
C 0.9231 -1.4068 1.2174
H -1.5026 1.8868 0.6204
C 1.5495 2.4551 1.4849
H 0.6589 2.7651 -0.3823

### O=S(=O)(N[C@H]1CC[C@H]2CCCCC[C@@H]2C1)c1ccc2c(c1)CCO2, C19H27NO3S

Frequencies (harmonic, cm-1): 14, 24, 32, 52, 65, 100, 112, 127, 153, 158, 182, 200, 227, 238, 272, 276, 308, 314, 325, 347, 354, 375, 403, 425, 432, 443, 464, 489, 491, 512, 524, 546, 550, 580, 593, 622, 673, 677, 709, 742, 770, 800, 803, 811, 840, 844, 859, 862, 879, 889, 910, 914, 925, 939, 967, 970, 971, 974, 986, 1000, 1024, 1042, 1050, 1076, 1085, 1088, 1092, 1099, 1114, 1131, 1135, 1136, 1152, 1175, 1176, 1196, 1207, 1215, 1232, 1240, 1243, 1258, 1265, 1276, 1285, 1291, 1306, 1313, 1316, 1323, 1334, 1341, 1342, 1364, 1369, 1377, 1380, 1388, 1393, 1395, 1398, 1401, 1404, 1408, 1413, 1458, 1464, 1479, 1488, 1491, 1492, 1493, 1494, 1502, 1503, 1509, 1515, 1532, 1637, 1653, 2980, 2993, 3003, 3012, 3014, 3015, 3018, 3024, 3028, 3028, 3053, 3056, 3060, 3060, 3064, 3066, 3070, 3072, 3078, 3080, 3089, 3115, 3145, 3197, 3204, 3217, 3573
Zero-point energy: 1162.2 kJ/mol
Entropy at 298.15 K (vibrations below 60 cm^-1 counted as 60): 627.9 J/(mol K)
Rotational constants (GHz): 0.417, 0.109, 0.098

51
O=S(=O)(N[C@H]1CC[C@H]2CCCCC[C@@H]2C1)c1ccc2c(c1)CCO2
C -5.2566 0.8814 -3.7833
H -5.4594 1.0151 -4.8460
H 0.4037 0.1364 2.7039
H 1.6274 -1.9880 5.2796
C -3.4474 -0.4345 -3.5114
H 2.2712 -2.2153 2.8278
H -0.8894 -1.6593 1.6053
H 3.9764 -0.3363 2.4886
C 3.2533 0.4746 2.3722
H 2.5515 -0.7290 0.7591
H 1.2993 -1.1144 -1.2904
C -4.1186 1.7998 -3.3151
C 0.9377 -0.6466 2.1498
H 0.5823 -2.4900 3.1968
N 1.2662 -0.1221 -1.4770
H -4.2803 2.1551 -2.2966
H 3.6029 1.6161 4.1490
C -0.0448 -1.1795 1.1073
H -1.2355 -0.4462 -0.5578
H 1.9098 1.5022 3.7413
O 1.2698 1.5355 -3.2970
H 1.1388 1.9221 1.2183
C 2.7247 -0.2268 4.7682
H -1.1222 0.6476 0.8149
H -1.1585 2.0499 -3.1637
H 3.6487 -0.8103 4.7093
S 0.9852 0.1573 -3.0595
H 2.4364 1.6520 0.0533
H -4.0049 2.6653 -3.9639
H 0.6155 -0.6297 4.8420
C 2.8413 0.9299 3.7746
C -0.7462 -0.0542 -3.2984
C 1.5340 -1.1606 4.5730
H 0.1993 1.5727 -0.9871
C -2.6280 -1.5525 -3.5552
H -6.1775 0.9948 -3.2206
C 1.3549 -1.7177 3.1617
O 1.6625 -0.8896 -3.7538
H 3.7915 1.2815 1.8704
H -3.0423 -2.5412 -3.6823
C -0.5554 -0.0602 0.2039
C -1.5852 1.0617 -3.2614
C -2.9477 0.8555 -3.3691
C 2.1215 0.0179 1.4379
C 1.6091 1.1704 0.5750
H 0.4443 -1.9651 0.5189
H -0.5727 -2.1787 -3.4945
O -4.7993 -0.4793 -3.5949
C 0.5901 0.7015 -0.4604
C -1.2574 -1.3434 -3.4460
H 2.6800 0.1740 5.7831